# Calculated electron affinities of radicals (gas phase, 298.15 K, machine-learned potential, ±0.5 kcal/mol)

| radical | anion | electron affinity (kcal/mol) |
| --- | --- | --- |
| CC(=O)Oc1cccc(C=CC[NH])c1 | CC(=O)Oc1cccc(C=CC[NH-])c1 | 28.7 |
| OCC1CCN([S])C1 | OCC1CCN([S-])C1 | 38.3 |
| CC(C)(C)CCCC[CH]C(N)=O | CC(C)(C)CCCC[CH-]C(N)=O | 38.5 |
| O=C([CH]S)Cc1ccccc1 | O=C([CH-]S)Cc1ccccc1 | 44.1 |
| O=C(O)[CH]Oc1cccc(F)c1 | O=C(O)[CH-]Oc1cccc(F)c1 | 46.1 |
| [O]CC1CCN(S)C1 | [O-]CC1CCN(S)C1 | 51.0 |
| [CH2]C(=O)Oc1cccc(C=CCN)c1 | [CH2-]C(=O)Oc1cccc(C=CCN)c1 | 52.5 |
| O=C([CH]c1ccccc1)CS | O=C([CH-]c1ccccc1)CS | 55.5 |
| O=C(C[S])Cc1ccccc1 | O=C(C[S-])Cc1ccccc1 | 60.5 |
| CC(C)(C)CC=CC(=O)[CH]C(F)(F)F | CC(C)(C)CC=CC(=O)[CH-]C(F)(F)F | 66.0 |
| CC(C)(C)CCCCCC([NH])=O | CC(C)(C)CCCCCC([NH-])=O | 69.1 |
| O=[N+]([O-])C=C([S])C1CC1 | O=[N+]([O-])C=C([S-])C1CC1 | 74.6 |
| [C]#CC1(C(=C)P(C)C)CC1C(Cc1nnno1)[Si](C)(C)C | [C-]#CC1(C(=C)P(C)C)CC1C(Cc1nnno1)[Si](C)(C)C | 80.9 |